# Computed reaction enthalpies from bond strengths (gas phase, 298.15 K, bond dissociation enthalpies in kJ/mol, ±2 kJ/mol)

c1ccc(Cc2cccnn2)cc1 + Cl (hydrogen chloride) → Clc1ccccc1 (chlorobenzene) + Cc1cccnn1
Broken: C-C in c1ccc(Cc2cccnn2)cc1 388.9, Cl-H in Cl (hydrogen chloride) 431.1
Formed: C-Cl in Clc1ccccc1 (chlorobenzene) 405.4, C-H in Cc1cccnn1 384.3
ΔH = 820.0 - 789.7 = 30.3 kJ/mol